Vibrations (calculated, gas phase, harmonic):

C[C@]1(O[C@H]2C[C@H]3CCCC[C@H]3c3ccoc32)CCCCCN1, C19H29NO2:

Harmonic vibrations (cm^-1): 31, 42, 65, 76, 90, 127, 144, 156, 191, 200, 225, 232, 247, 271, 277, 301, 315, 331, 347, 360, 396, 404, 422, 431, 454, 501, 512, 551, 556, 559, 591, 608, 618, 685, 699, 723, 741, 761, 782, 802, 821, 838, 854, 858, 864, 866, 872, 892, 909, 918, 946, 950, 956, 962, 989, 1004, 1015, 1036, 1045, 1054, 1065, 1079, 1085, 1105, 1113, 1119, 1121, 1129, 1147, 1149, 1156, 1170, 1177, 1207, 1208, 1224, 1242, 1248, 1257, 1272, 1280, 1284, 1293, 1310, 1324, 1328, 1337, 1339, 1344, 1364, 1366, 1373, 1375, 1379, 1384, 1386, 1391, 1400, 1403, 1404, 1410, 1411, 1459, 1475, 1477, 1486, 1487, 1488, 1489, 1495, 1495, 1502, 1506, 1513, 1516, 1530, 1545, 1673, 2995, 2995, 3004, 3012, 3013, 3025, 3026, 3030, 3034, 3036, 3037, 3046, 3049, 3056, 3061, 3070, 3070, 3076, 3078, 3081, 3088, 3089, 3091, 3102, 3126, 3144, 3251, 3286, 3593
Zero-point energy: 1204.2 kJ/mol
Entropy at 298.15 K (vibrations below 60 cm^-1 counted as 60): 588.0 J/(mol K)
Rotational constants (GHz): 0.534, 0.190, 0.163

C[C@]1(O[C@H]2C[C@@H]3CCCC[C@@H]3c3ccoc32)CCCCCN1, C19H29NO2:

Harmonic vibrations (cm^-1): 22, 34, 53, 63, 84, 120, 143, 167, 176, 189, 220, 245, 253, 269, 284, 293, 324, 343, 347, 364, 390, 395, 419, 454, 459, 472, 520, 538, 548, 556, 592, 613, 643, 666, 706, 726, 741, 743, 775, 785, 797, 834, 855, 862, 864, 871, 886, 890, 911, 914, 927, 962, 967, 980, 988, 1002, 1015, 1039, 1040, 1062, 1070, 1076, 1091, 1103, 1108, 1110, 1117, 1124, 1140, 1155, 1162, 1179, 1187, 1191, 1220, 1238, 1248, 1258, 1262, 1268, 1278, 1291, 1303, 1313, 1317, 1325, 1333, 1339, 1350, 1361, 1370, 1374, 1378, 1378, 1383, 1388, 1394, 1400, 1402, 1407, 1416, 1417, 1460, 1482, 1483, 1486, 1490, 1490, 1491, 1494, 1495, 1495, 1506, 1508, 1522, 1525, 1545, 1660, 2990, 3000, 3012, 3015, 3022, 3024, 3026, 3027, 3030, 3038, 3044, 3048, 3050, 3062, 3067, 3067, 3068, 3069, 3075, 3081, 3088, 3090, 3094, 3101, 3130, 3143, 3252, 3286, 3585
Zero-point energy: 1204.3 kJ/mol
Entropy at 298.15 K (vibrations below 60 cm^-1 counted as 60): 591.4 J/(mol K)
Rotational constants (GHz): 0.552, 0.175, 0.164

CC1(O[C@H]2Cc3nccnc3S2)CC1, C10H12N2OS:

Harmonic vibrations (cm^-1): 19, 41, 99, 135, 176, 232, 256, 287, 298, 349, 382, 397, 418, 433, 483, 521, 546, 558, 601, 708, 716, 767, 774, 786, 853, 867, 875, 881, 942, 963, 977, 984, 1033, 1044, 1058, 1070, 1074, 1087, 1120, 1138, 1183, 1191, 1208, 1247, 1258, 1287, 1300, 1349, 1359, 1369, 1391, 1428, 1458, 1460, 1487, 1495, 1504, 1521, 1579, 1605, 3036, 3052, 3088, 3108, 3127, 3132, 3149, 3153, 3187, 3205, 3242, 3254
Zero-point energy: 546.4 kJ/mol
Entropy at 298.15 K (vibrations below 60 cm^-1 counted as 60): 455.4 J/(mol K)
Rotational constants (GHz): 1.359, 0.394, 0.383

C[C@]1(OCC2CCCC2)CNCC[C@@H]1S(C)(=O)=O, C13H25NO3S:

Harmonic vibrations (cm^-1): 30, 42, 58, 68, 100, 106, 129, 174, 195, 211, 226, 238, 245, 253, 269, 286, 296, 329, 349, 353, 395, 407, 440, 479, 504, 518, 522, 553, 568, 609, 656, 740, 768, 782, 794, 822, 853, 871, 892, 913, 926, 928, 930, 950, 972, 979, 981, 996, 1014, 1019, 1036, 1037, 1047, 1062, 1106, 1123, 1147, 1158, 1167, 1172, 1183, 1195, 1202, 1208, 1221, 1243, 1262, 1272, 1285, 1296, 1317, 1324, 1341, 1342, 1346, 1348, 1351, 1355, 1360, 1364, 1382, 1387, 1414, 1419, 1430, 1450, 1454, 1484, 1486, 1488, 1494, 1495, 1496, 1502, 1512, 1513, 1516, 1523, 2940, 2942, 3001, 3036, 3041, 3044, 3045, 3049, 3049, 3057, 3058, 3066, 3069, 3092, 3095, 3098, 3101, 3106, 3112, 3123, 3136, 3159, 3171, 3196, 3548
Zero-point energy: 1001.2 kJ/mol
Entropy at 298.15 K (vibrations below 60 cm^-1 counted as 60): 572.7 J/(mol K)
Rotational constants (GHz): 0.537, 0.288, 0.231